## Geometry, computed (gas phase, Å, at the energy minimum)

25
C8H11N3O3
C -0.5979 -1.1574 -1.5261
H -0.8030 2.4731 0.3694
H 0.0650 3.2284 2.5868
H 0.5316 4.3617 1.3119
H 0.1164 -3.2110 2.7377
H 0.8508 2.4539 -0.2683
N -1.3608 -0.1340 -3.5274
H -0.5504 0.9936 -1.3988
C 0.3509 -1.2871 0.9349
O -1.8551 -0.4144 -4.8020
H 1.4358 -2.4907 3.7066
N 0.0994 -2.3915 0.2789
C 0.6662 3.3495 1.6887
H 1.7127 3.2102 1.9495
C 1.0483 -2.6520 2.7070
H -1.9875 0.4598 -5.1748
H 1.7647 -3.1961 2.0964
C 0.1420 0.0160 0.3960
H -1.2995 -2.1926 -3.3265
O 0.4475 1.0505 1.1887
C -1.1242 -1.2144 -2.8909
C 0.2492 2.3536 0.6380
O 0.8321 -1.3412 2.1792
C -0.3491 0.0712 -0.8784
N -0.3849 -2.3389 -0.9763
SMILES: CCOc1cc(/C=N/O)nnc1OC